Calculated vibrations (isolated molecules, harmonic)

N[C@@]1(O)C[C@H]1N(C(=O)c1ccccn1)C(F)(F)F, C10H10F3N3O2:

Vibrational wavenumbers, cm⁻¹: 39, 50, 60, 74, 92, 114, 141, 188, 202, 254, 266, 289, 327, 348, 380, 391, 411, 422, 440, 451, 470, 531, 551, 566, 615, 622, 646, 698, 728, 757, 767, 773, 828, 831, 900, 918, 935, 935, 969, 987, 1012, 1017, 1057, 1066, 1077, 1115, 1117, 1150, 1165, 1193, 1220, 1224, 1243, 1261, 1285, 1320, 1329, 1357, 1372, 1420, 1430, 1475, 1507, 1512, 1620, 1637, 1657, 1724, 3164, 3179, 3181, 3197, 3213, 3223, 3266, 3514, 3605, 3800
Zero-point energy: 538 kJ/mol
Entropy at 298.15 K (vibrations below 60 cm^-1 counted as 60): 529.7 J/(mol K)
Rotational constants (GHz): 0.708, 0.327, 0.266

N[C@@]1(O)CC[C@@H](C(=O)O)[C@@H]1S, C6H11NO3S:

Vibrational wavenumbers, cm⁻¹: 39, 44, 118, 159, 175, 218, 231, 266, 288, 334, 366, 383, 465, 479, 544, 578, 608, 640, 655, 760, 772, 806, 859, 871, 890, 932, 967, 1004, 1014, 1053, 1096, 1128, 1154, 1188, 1210, 1223, 1243, 1287, 1292, 1300, 1325, 1348, 1368, 1432, 1437, 1488, 1506, 1663, 1814, 2705, 3072, 3081, 3091, 3115, 3123, 3142, 3490, 3575, 3752, 3765
Zero-point energy: 466 kJ/mol
Entropy at 298.15 K (vibrations below 60 cm^-1 counted as 60): 440.2 J/(mol K)
Rotational constants (GHz): 1.386, 0.765, 0.611

N[C@@]1(O)CC[C@@H](C(=O)O)[C@H]1S, C6H11NO3S:

Vibrational wavenumbers, cm⁻¹: 56, 93, 145, 169, 190, 225, 271, 292, 322, 344, 367, 399, 412, 507, 536, 588, 613, 631, 684, 698, 805, 821, 830, 883, 903, 944, 986, 1025, 1026, 1043, 1072, 1108, 1122, 1178, 1195, 1245, 1283, 1299, 1304, 1314, 1330, 1347, 1379, 1401, 1444, 1495, 1509, 1658, 1794, 2699, 3059, 3074, 3085, 3110, 3117, 3132, 3474, 3579, 3762, 3784
Zero-point energy: 467 kJ/mol
Entropy at 298.15 K (vibrations below 60 cm^-1 counted as 60): 429.9 J/(mol K)
Rotational constants (GHz): 1.365, 0.870, 0.684

N[C@@]1(O)CC[C@H](C(=O)O)[C@@H]1S, C6H11NO3S:

Vibrational wavenumbers, cm⁻¹: 34, 96, 120, 168, 180, 227, 249, 281, 312, 353, 375, 430, 451, 532, 577, 584, 646, 659, 702, 748, 794, 832, 850, 869, 922, 931, 966, 1003, 1015, 1045, 1055, 1134, 1172, 1182, 1202, 1222, 1260, 1288, 1295, 1323, 1333, 1342, 1362, 1444, 1457, 1489, 1504, 1666, 1784, 2704, 3063, 3076, 3077, 3112, 3118, 3134, 3483, 3567, 3693, 3757
Zero-point energy: 468 kJ/mol
Entropy at 298.15 K (vibrations below 60 cm^-1 counted as 60): 430.0 J/(mol K)
Rotational constants (GHz): 1.295, 0.895, 0.712

N[C@@]1(O)CC[C@@H]2CC[C@H]21, C7H13NO:

Vibrational wavenumbers, cm⁻¹: 95, 185, 250, 266, 290, 357, 372, 418, 469, 501, 571, 607, 631, 746, 787, 825, 865, 878, 919, 938, 943, 967, 1004, 1051, 1069, 1074, 1114, 1144, 1170, 1196, 1214, 1228, 1242, 1249, 1258, 1281, 1298, 1312, 1328, 1395, 1407, 1421, 1486, 1488, 1505, 1510, 1648, 2992, 3024, 3054, 3059, 3061, 3067, 3105, 3123, 3129, 3139, 3498, 3597, 3811
Zero-point energy: 518 kJ/mol
Entropy at 298.15 K (vibrations below 60 cm^-1 counted as 60): 368.1 J/(mol K)
Rotational constants (GHz): 2.492, 1.498, 1.195

N[C@@]1(O)CC[C@H]2CC[C@@H]21, C7H13NO:

Vibrational wavenumbers, cm⁻¹: 98, 184, 237, 250, 292, 350, 380, 404, 428, 492, 578, 610, 629, 745, 791, 835, 855, 871, 912, 927, 935, 964, 1002, 1045, 1061, 1092, 1129, 1146, 1176, 1188, 1218, 1234, 1242, 1247, 1250, 1279, 1298, 1317, 1342, 1381, 1422, 1424, 1482, 1486, 1505, 1510, 1659, 3026, 3041, 3054, 3063, 3066, 3074, 3107, 3125, 3133, 3136, 3491, 3580, 3814
Zero-point energy: 518 kJ/mol
Entropy at 298.15 K (vibrations below 60 cm^-1 counted as 60): 369.3 J/(mol K)
Rotational constants (GHz): 2.508, 1.511, 1.206